# Calculated geometry (gas phase, Å, at the energy minimum)

## CN([C@H](CN)Oc1c(C(=O)Oc2conn2)nsc1O)C(F)(F)F, C10H10F3N5O5S

34
CN([C@H](CN)Oc1c(C(=O)Oc2conn2)nsc1O)C(F)(F)F
C 1.9169 -2.1598 -0.7060
N 1.2626 -0.8758 -0.9440
C -0.0955 -0.9723 -1.4326
C -0.3028 -0.9723 -2.9402
N -1.7478 -1.1104 -3.1848
O -0.9089 0.0784 -0.9259
C -1.6212 -0.2669 0.1865
C -1.4691 0.2536 1.4960
C -0.4343 1.2461 1.8703
O 0.4446 1.6350 1.1609
O -0.6040 1.6673 3.1663
C 0.2570 2.6371 3.5644
C 1.3316 2.5609 4.3776
O 1.8115 3.7931 4.5378
N 0.9704 4.6528 3.7659
N 0.0849 3.9501 3.2208
N -2.3156 -0.1977 2.4071
S -3.3330 -1.2876 1.7157
C -2.6655 -1.1675 0.1442
O -3.1303 -1.8681 -0.8879
C 2.1006 0.0834 -1.5279
F 2.6322 -0.3208 -2.7159
F 1.4541 1.2113 -1.7706
F 3.1428 0.3416 -0.7412
H 1.3094 -2.7301 -0.0084
H 2.0582 -2.7408 -1.6213
H 2.8866 -1.9851 -0.2512
H -0.4668 -1.9234 -1.0459
H 0.2209 -1.8266 -3.3666
H 0.1082 -0.0663 -3.3823
H -1.9168 -1.5697 -4.0691
H -2.1621 -0.1894 -3.2496
H 1.8240 1.7513 4.8810
H -2.6428 -1.6312 -1.7233

Rotational constants (GHz): 0.272, 0.165, 0.114

## C=COC/C=C\S(C)(=O)=O, C6H10O3S

20
C=COC/C=C\S(C)(=O)=O
C -1.7672 1.3968 -2.7198
C -2.6004 0.9277 -1.7903
O -2.2844 0.4717 -0.5532
C -0.9018 0.4997 -0.2363
C -0.7871 -0.0339 1.1562
C 0.3157 -0.3545 1.8341
S 1.9465 -0.1635 1.2203
C 2.4930 -1.8266 0.9902
O 2.7356 0.4149 2.2660
O 1.8836 0.4605 -0.0705
H -0.7000 1.4697 -2.5849
H -2.1851 1.7243 -3.6576
H -3.6665 0.8657 -1.9514
H -0.5202 1.5213 -0.2960
H -0.3360 -0.0997 -0.9505
H -1.7386 -0.1532 1.6618
H 0.2724 -0.7090 2.8547
H 2.4481 -2.3511 1.9405
H 1.8698 -2.3051 0.2401
H 3.5228 -1.7557 0.6465

Rotational constants (GHz): 2.747, 0.531, 0.496

## CO[C@](O)(Cl)Cc1ccco1, C7H9ClO3

20
CO[C@](O)(Cl)Cc1ccco1
C 3.0415 -0.9491 1.5538
O 1.7882 -0.2768 1.6731
C 1.0083 -0.2798 0.5623
O 0.8909 -1.5561 0.0671
Cl 1.7881 0.7814 -0.7515
C -0.3244 0.3601 0.9359
C -1.2537 0.5313 -0.2060
C -1.8932 1.6008 -0.7347
C -2.6430 1.1167 -1.8567
C -2.3998 -0.2108 -1.9291
O -1.5576 -0.5951 -0.9252
H 3.5202 -0.8389 2.5203
H 3.6465 -0.4783 0.7808
H 2.8954 -2.0006 1.3233
H 0.1989 -1.5554 -0.6050
H -0.7573 -0.2879 1.7005
H -0.1246 1.3322 1.3784
H -1.8271 2.6127 -0.3772
H -3.2704 1.6842 -2.5197
H -2.7269 -0.9906 -2.5904

Rotational constants (GHz): 2.192, 0.592, 0.563

## NC[C@H]1CO[C@H](F)C1, C5H10FNO

18
NC[C@H]1CO[C@H](F)C1
N 0.2305 2.2950 -1.0163
C -0.3918 0.9798 -1.1520
C 0.2688 -0.0021 -0.2075
C 0.1739 0.4173 1.2609
O -0.0130 -0.7940 2.0209
C 0.0269 -1.8799 1.1804
F 1.3338 -2.3647 1.0945
C -0.3829 -1.3839 -0.1864
H 1.1910 2.2604 -1.3328
H -0.2407 2.9746 -1.5974
H -1.4441 1.0779 -0.8762
H -0.3595 0.5792 -2.1720
H 1.3198 -0.1164 -0.4825
H -0.6894 1.0592 1.4360
H 1.0653 0.9236 1.6206
H -0.5655 -2.6833 1.6094
H -1.4706 -1.2955 -0.2190
H -0.0525 -2.0474 -0.9806

Rotational constants (GHz): 4.472, 1.239, 1.138

## NC[C@H]1CO[C@@H](F)C1, C5H10FNO

18
NC[C@H]1CO[C@@H](F)C1
N 1.5985 -1.2829 1.3288
C 0.3066 -0.6121 1.2058
C 0.3891 0.4622 0.1306
C 0.6654 -0.1413 -1.2566
O -0.4897 0.1367 -2.0722
C -1.5372 0.4830 -1.2606
F -2.1900 -0.6676 -0.8051
C -0.9406 1.2006 -0.0706
H 2.2756 -0.6642 1.7561
H 1.5248 -2.0922 1.9293
H -0.0414 -0.1576 2.1405
H -0.4363 -1.3525 0.9079
H 1.1788 1.1632 0.4042
H 1.5197 0.3042 -1.7597
H 0.8162 -1.2172 -1.1884
H -2.2681 1.0339 -1.8458
H -0.7763 2.2424 -0.3412
H -1.5952 1.1614 0.7970

Rotational constants (GHz): 3.503, 1.474, 1.360